**Computed reaction energies (gas phase, 298.15 K, ±0.04 eV)**

reaction	type	reaction enthalpy (eV)	ΔG (eV)
O=C(NCC(F)(F)F)OC[N+](=O)[O-] + methane, C = CC(F)(F)F + CNC(=O)OC[N+](=O)[O-]	exchange of groups with methane	-0.009	-0.118
O=C(NCC(F)(F)F)OC[N+](=O)[O-] + methane, C = CCNC(=O)OC[N+](=O)[O-] + fluoroform, FC(F)F	exchange of groups with methane	0.250	0.163
O=C(NCC(F)(F)F)OCc1ccccc1 + chlorine, ClCl = O=C(NCC(F)(F)F)OC(Cl)c1ccccc1 + hydrogen chloride, Cl	chlorination of a saturated carbon	-1.254	-1.232
O=C(NCC(F)(F)F)OCc1ccccc1 + water, O = O=C(O)NCC(F)(F)F + benzyl alcohol, OCc1ccccc1	hydrolysis of the C(=O)-O bond	0.180	0.058